Conformers of O=C(c1ccccc1)[C@@H]1CC[C@@H]2SCC[C@@H]21, calculated (isolated molecules, atoms numbered as in the SMILES, hydrogens last, ±0.4 kJ/mol):

{"conformer": "1", "shape": "O1-C2-C3-C4 173°; O1-C2-C9-C10 21°", "energy_above_the_lowest_kj_per_mol": 0.00}
{"conformer": "2", "shape": "O1-C2-C3-C4 9°; O1-C2-C9-C10 9°", "energy_above_the_lowest_kj_per_mol": 1.46}
{"conformer": "3", "shape": "O1-C2-C3-C4 176°; O1-C2-C9-C10 17°", "energy_above_the_lowest_kj_per_mol": 5.82}
{"conformer": "4", "shape": "O1-C2-C3-C4 -10°; O1-C2-C9-C10 31°", "energy_above_the_lowest_kj_per_mol": 10.84}
{"conformer": "5", "shape": "O1-C2-C3-C4 -13°; O1-C2-C9-C10 114°", "energy_above_the_lowest_kj_per_mol": 11.04}